Conformers of CCc1cocc1-c1ccccc1 (calculated, isolated molecules, atoms numbered as in the SMILES, hydrogens last, ±0.4 kJ/mol):

{"conformer": "1", "shape": "C1-C2-C3-C4 -113°; C6-C7-C8-C9 -132°", "relative_energy_kj_per_mol": 0.00}
{"conformer": "2", "shape": "C1-C2-C3-C4 -80°; C6-C7-C8-C9 -40°", "relative_energy_kj_per_mol": 3.05}